**Electron affinities of radicals (computed, isolated molecules, 298.15 K, ±0.6 kcal/mol)**

radical,anion,electron affinity (kcal/mol)
[CH2]C(=O)OCC=CCc1ccccc1,[CH2-]C(=O)OCC=CCc1ccccc1,46.1